Computed conformers (gas phase, atoms numbered as in the SMILES, hydrogens last, ±0.4 kJ/mol)

**COCCC(=C=O)OC(C)=O**

| conformer | shape | energy above the lowest (kJ/mol) |
| --- | --- | --- |
| 1 | C1-O2-C3-C4 171°; O2-C3-C4-C5 -71°; C3-C4-C5-C6 -116°; C4-C5-O8-C9 -89°; C5-O8-C9-C10 167° | 0.0 |
| 2 | C1-O2-C3-C4 -171°; O2-C3-C4-C5 57°; C3-C4-C5-C6 -27°; C4-C5-O8-C9 -75°; C5-O8-C9-C10 178° | 1.9 |
| 3 | C1-O2-C3-C4 -176°; O2-C3-C4-C5 68°; C3-C4-C5-C6 -109°; C4-C5-O8-C9 76°; C5-O8-C9-C10 -177° | 5.4 |
| 4 | C1-O2-C3-C4 180°; O2-C3-C4-C5 -73°; C3-C4-C5-C6 -127°; C4-C5-O8-C9 66°; C5-O8-C9-C10 -169° | 6.5 |

**C#CCNC(=O)NCC=C**

| conformer | shape | energy above the lowest (kJ/mol) |
| --- | --- | --- |
| 1 | C2-C3-N4-C5 178°; C3-N4-C5-O6 -10°; N4-C5-N7-C8 20°; C5-N7-C8-C9 -81°; N7-C8-C9-C10 127° | 0.0 |
| 2 | C2-C3-N4-C5 177°; C3-N4-C5-O6 -10°; N4-C5-N7-C8 16°; C5-N7-C8-C9 -86°; N7-C8-C9-C10 -3° | 0.1 |
| 3 | C2-C3-N4-C5 86°; C3-N4-C5-O6 15°; N4-C5-N7-C8 -169°; C5-N7-C8-C9 -159°; N7-C8-C9-C10 -122° | 0.5 |
| 4 | C2-C3-N4-C5 -179°; C3-N4-C5-O6 11°; N4-C5-N7-C8 -169°; C5-N7-C8-C9 -162°; N7-C8-C9-C10 -122° | 0.6 |
| 5 | C2-C3-N4-C5 178°; C3-N4-C5-O6 11°; N4-C5-N7-C8 -169°; C5-N7-C8-C9 -154°; N7-C8-C9-C10 7° | 2.5 |